## Computed interaction energies (isolated molecules, molecules kept rigid in the shapes that they have in contact, zero with the same shapes far apart, machine-learned potential, ±0.004 eV)

### C#C[C@@H](C)CO and uracil, O=c1cc[nH]c(=O)[nH]1, H···O

| distance (Å) | energy (eV) |
| --- | --- |
| 1.48 | -0.317 |
| 1.68 | -0.592 |
| 1.88 | -0.655 |
| 2.08 | -0.619 |
| 2.28 | -0.545 |
| 2.58 | -0.421 |
| 2.88 | -0.313 |
| 3.38 | -0.188 |
| 3.88 | -0.115 |
| 4.88 | -0.048 |
| 5.88 | -0.024 |
| 7.88 | -0.008 |

### C=C/C=C/CS and trimethylamine, CN(C)C, S···N

| distance (Å) | energy (eV) |
| --- | --- |
| 3.04 | -0.128 |
| 3.24 | -0.239 |
| 3.44 | -0.264 |
| 3.64 | -0.249 |
| 3.84 | -0.218 |
| 4.14 | -0.167 |
| 4.44 | -0.122 |
| 4.94 | -0.071 |
| 5.44 | -0.042 |
| 6.44 | -0.016 |
| 7.44 | -0.006 |
| 9.44 | -0.001 |

### C[C@@H](O)[C@@H](O)Cl and hydrogen fluoride, F, O···H

| distance (Å) | energy (eV) |
| --- | --- |
| 1.26 | -0.033 |
| 1.46 | -0.385 |
| 1.66 | -0.456 |
| 1.86 | -0.421 |
| 2.06 | -0.355 |
| 2.36 | -0.255 |
| 2.66 | -0.176 |
| 3.16 | -0.095 |
| 3.66 | -0.052 |
| 4.66 | -0.017 |
| 5.66 | -0.006 |
| 7.66 | -0.001 |